Computed conformers (gas phase, atoms numbered as in the SMILES, hydrogens last, ±0.4 kJ/mol)

**CN[C@H]1[C@H]2C[C@@H](C#N)C[C@H](C(F)F)[C@@H]21**

| conformer | shape | relative energy (kJ/mol) |
| --- | --- | --- |
| 1 | C1-N2-C3-C4 87°; C9-C10-C11-F12 -177°; C3 on C4 equatorial; C7 on C6 equatorial; C11 on C10 axial; C3 on C14 equatorial | 0.00 |
| 2 | C1-N2-C3-C4 -156°; C9-C10-C11-F12 -62° | 0.10 |
| 3 | C1-N2-C3-C4 89°; C9-C10-C11-F12 177° | 3.49 |
| 4 | C1-N2-C3-C4 -146°; C9-C10-C11-F12 70°; C3 on C4 equatorial; C7 on C6 equatorial; C11 on C10 axial; C3 on C14 equatorial | 5.25 |
| 5 | C1-N2-C3-C4 -148°; C9-C10-C11-F12 57° | 6.36 |

**CN[C@H]1[C@@H]2C[C@H](C#N)C[C@H](C(F)F)[C@H]21**

| conformer | shape | relative energy (kJ/mol) |
| --- | --- | --- |
| 1 | C1-N2-C3-C4 -153°; C9-C10-C11-F12 61° | 0.00 |
| 2 | C1-N2-C3-C4 86°; C9-C10-C11-F12 -57° | 6.52 |
| 3 | C1-N2-C3-C4 -158°; C9-C10-C11-F12 -58° | 6.69 |
| 4 | C1-N2-C3-C4 -146°; C9-C10-C11-F12 -57° | 13.12 |
| 5 | C1-N2-C3-C4 77°; C9-C10-C11-F12 -57° | 13.15 |

**C#Cc1csnc1S(=O)(=O)c1ccccc1**

| conformer | shape | relative energy (kJ/mol) |
| --- | --- | --- |
| 1 | N6-C7-S8-O9 -115°; C7-S8-C11-C12 -90° | 0.00 |
| 2 | N6-C7-S8-O9 148°; C7-S8-C11-C12 84° | 0.35 |